# Computed bond dissociation enthalpies (gas phase, 298.15 K, some bonds left out, machine-learned potential, ±0.4 kcal/mol)

## CCCC(=O)NCBr

| bond | radicals formed | bond dissociation enthalpy (kcal/mol) |
| --- | --- | --- |
| N-H | CCCC(=O)[N]CBr + [H] (hydrogen atom) | 107.9 |
| C-H | [CH2]CCC(=O)NCBr + [H] (hydrogen atom) | 101.3 |
| C-H | C[CH]CC(=O)NCBr + [H] (hydrogen atom) | 98.9 |
| C-N | CCC[C]=O + [NH]CBr | 96.1 |
| C-H | CCCC(=O)N[CH]Br + [H] (hydrogen atom) | 95.9 |
| C-N | CCCC([NH])=O + [CH2]Br | 95.6 |
| C-H | CC[CH]C(=O)NCBr + [H] (hydrogen atom) | 93.5 |
| C-C | [CH3] (methyl radical) + [CH2]CC(=O)NCBr | 89.5 |
| C-C | [CH2]CC + O=[C]NCBr | 89.2 |
| C-C | [CH2]C (ethyl radical) + [CH2]C(=O)NCBr | 85.2 |
| C-Br | [CH2]NC(=O)CCC + [Br] (bromine atom) | 64.2 |

## CCC1CC(F)C(=O)O1

| bond | radicals formed | bond dissociation enthalpy (kcal/mol) |
| --- | --- | --- |
| C-F | CCC1C[CH]C(=O)O1 + [F] (fluorine atom) | 103.7 |
| C-H | [CH2]CC1CC(F)C(=O)O1 + [H] (hydrogen atom) | 102.0 |
| C-H | CCC1[CH]C(F)C(=O)O1 + [H] (hydrogen atom) | 100.4 |
| C-H | C[CH]C1CC(F)C(=O)O1 + [H] (hydrogen atom) | 99.9 |
| C-H | CC[C]1CC(F)C(=O)O1 + [H] (hydrogen atom) | 96.6 |
| C-H | CCC1C[C](F)C(=O)O1 + [H] (hydrogen atom) | 93.4 |
| C-C | [CH3] (methyl radical) + [CH2]C1CC(F)C(=O)O1 | 91.5 |
| C-C | [CH2]C (ethyl radical) + O=C1O[CH]CC1F | 90.0 |

## CS(=O)C=CO

| bond | radicals formed | bond dissociation enthalpy (kcal/mol) |
| --- | --- | --- |
| C-O | [CH]=CS(C)=O + [OH] (hydroxyl radical) | 114.8 |
| C-H | CS(=O)[C]=CO + [H] (hydrogen atom) | 113.9 |
| C-H | CS(=O)C=[C]O + [H] (hydrogen atom) | 105.8 |
| C-H | [CH2]S(=O)C=CO + [H] (hydrogen atom) | 102.8 |
| O-H | CS(=O)C=C[O] + [H] (hydrogen atom) | 91.1 |
| C-S | C[S]=O + [CH]=CO | 71.6 |
| C-S | [CH3] (methyl radical) + O=[S]C=CO | 50.2 |

## S=C=NCCCl

| bond | radicals formed | bond dissociation enthalpy (kcal/mol) |
| --- | --- | --- |
| C-H | S=C=NC[CH]Cl + [H] (hydrogen atom) | 98.2 |
| C-H | S=C=N[CH]CCl + [H] (hydrogen atom) | 89.3 |
| C-Cl | [CH2]CN=C=S + [Cl] (chlorine atom) | 84.4 |
| C-C | [CH2]N=C=S + [CH2]Cl | 78.4 |
| C-N | [N]=C=S + [CH2]CCl | 72.4 |

## C=CCC(C)N=O

| bond | radicals formed | bond dissociation enthalpy (kcal/mol) |
| --- | --- | --- |
| C-H | [CH]=CCC(C)N=O + [H] (hydrogen atom) | 111.3 |
| C-H | C=[C]CC(C)N=O + [H] (hydrogen atom) | 108.2 |
| C-H | [CH2]C(CC=C)N=O + [H] (hydrogen atom) | 100.0 |
| C-H | C=C[CH]C(C)N=O + [H] (hydrogen atom) | 84.5 |
| C-C | C=CC[CH]N=O + [CH3] (methyl radical) | 60.1 |
| C-C | [CH2]C=C (allyl radical) + C[CH]N=O | 44.5 |
| C-N | C=CC[CH]C + [N]=O | 40.4 |

## [SiH3]N1C=CCC1

| bond | radicals formed | bond dissociation enthalpy (kcal/mol) |
| --- | --- | --- |
| C-H | [SiH3]N1C=[C]CC1 + [H] (hydrogen atom) | 117.7 |
| C-H | [SiH3]N1[C]=CCC1 + [H] (hydrogen atom) | 115.4 |
| Si-H | [SiH2]N1C=CCC1 + [H] (hydrogen atom) | 89.5 |
| C-H | [SiH3]N1[CH]CC=C1 + [H] (hydrogen atom) | 88.7 |
| C-H | [SiH3]N1C=C[CH]C1 + [H] (hydrogen atom) | 80.3 |
| N-Si | [SiH3] + C1=C[N]CC1 | 78.3 |

## FCCCCCl

| bond | radicals formed | bond dissociation enthalpy (kcal/mol) |
| --- | --- | --- |
| C-F | [F] (fluorine atom) + [CH2]CCCCl | 113.3 |
| C-H | FC[CH]CCCl + [H] (hydrogen atom) | 100.6 |
| C-H | F[CH]CCCCl + [H] (hydrogen atom) | 99.5 |
| C-H | FCC[CH]CCl + [H] (hydrogen atom) | 98.7 |
| C-H | FCCC[CH]Cl + [H] (hydrogen atom) | 97.5 |
| C-C | [CH2]F + [CH2]CCCl | 92.5 |
| C-C | [CH2]CF + [CH2]CCl | 90.4 |
| C-C | [CH2]CCF + [CH2]Cl | 89.1 |
| C-Cl | [CH2]CCCF + [Cl] (chlorine atom) | 85.3 |

## COC(C)=O (methyl acetate)

| bond | radicals formed | bond dissociation enthalpy (kcal/mol) |
| --- | --- | --- |
| C-O | C[O] (methoxy radical) + C[C]=O (acetyl radical) | 100.1 |
| C-H | [CH2]OC(C)=O + [H] (hydrogen atom) | 99.4 |
| C-H | [CH2]C(=O)OC + [H] (hydrogen atom) | 98.5 |
| C-C | CO[C]=O + [CH3] (methyl radical) | 94.5 |
| C-O | [CH3] (methyl radical) + CC([O])=O | 87.2 |